Enthalpies of isomers, computed (isolated molecules, 298.15 K)

**C6H10F3NO3S2 (±3 kJ/mol)**

isomer: relative enthalpy (kJ/mol)
CS(=O)(=O)CNC(=O)[C@@H](S)CC(F)(F)F: 0
CS(=O)(=O)[C@@H]1CN[C@H](OC(F)(F)F)SC1: 76

**C12H10N2O (±3 kJ/mol)**

NC(=O)c1cccc(-c2ccncc2)c1: 0
C=Cc1ccc2ccc(C(N)=O)nc2c1: 7
C=Cc1ccc2ccc(C(N)=O)cc2n1: 21
C#Cc1c[nH]c2cc(NC(C)=O)ccc12: 147
C#Cc1ccc2c(NC(C)=O)c[nH]c2c1: 156
C#Cc1cc(-c2ccc(OC)cc2)[nH]n1: 304

**C7H6BN3O2 (±2 kJ/mol)**

OB(O)c1ccc2cncnc2n1: 0
OB(O)c1nnc2ccccc2n1: 95
OB(O)c1ccc2cnnnc2c1: 136

**C7H5F3N2O2 (±3 kJ/mol)**

CC(=O)Oc1nccc(C(F)(F)F)n1: 0
CC(=O)Oc1ccnc(C(F)(F)F)n1: 6
COC(=O)c1nccc(C(F)(F)F)n1: 45

**C9H8N4OS (±3 kJ/mol)**

O=C(Nc1cccnc1)Nc1nccs1: 0
NC(=O)c1ncccc1Sc1cc[nH]n1: 84
O/N=C\c1nc(CS)c2ncccc2n1: 199
CN(c1nnns1)c1ccccc1C=O: 230

**C8H14O2 (±0.8 kJ/mol)**

C=C[C@@H](O)O/C=C\C(C)C: 0
C=C[C@@H](O)O/C=C/C(C)C: 2

**C11H14N2O3 (±3 kJ/mol)**

CC(=O)NCOc1ccc(NC(C)=O)cc1: 0
CCO[C@@H](O)Cc1cnc(C#N)c(CO)c1: 137
CCOc1cccc(/C(=N/O)NC(C)=O)c1: 183
C=CCOC(=O)/C=C(\c1cocn1)N(C)C: 238

**C5H11ClN2 (±0.8 kJ/mol)**

CN[C@@]1(N)CC[C@@H]1Cl: 0
CN[C@@]1(N)CC[C@H]1Cl: 1